**Calculated isomers (gas phase, 298.15 K)**

**C10H18N2O2 (±0.2 kcal/mol)**

isomer,ΔH relative to the lowest isomer listed (kcal/mol)
CO/C(CNC(C)=O)=N/CC1CCC1,0.0
CO/C(CNC(C)=O)=N\CC1CCC1,1.7

**C17H12N4O2 (±1 kcal/mol)**

isomer,ΔH relative to the lowest isomer listed (kcal/mol)
O=C(Nc1ccc2nccnc2c1)Nc1occ2ccccc12,0.0
O=C(c1cccc(C#Cc2ccccn2)c1)c1cn(CO)nn1,61.4

**C11H18BNO6S (±0.9 kcal/mol)**

isomer,ΔH relative to the lowest isomer listed (kcal/mol)
CC(C)[C@@]1(C(=O)O)O[C@@]2(B(O)O)C[C@H](N)SC[C@@]12C=O,0.0
O=COC(=O)[C@@H]1S[C@@H](NO)C[C@H]2CCC[C@@H]2[C@H]1B(O)O,20.5

**C7H12O2 (±0.19 kcal/mol)**

isomer,ΔH relative to the lowest isomer listed (kcal/mol)
OCC[C@@H]1C[C@H]1[C@@H]1CO1,0.0
OCC[C@@H]1C[C@H]1[C@H]1CO1,1.5
OCC[C@@H]1C[C@@H]1[C@@H]1CO1,2.0
OCC[C@@H]1C[C@@H]1[C@H]1CO1,2.0

**C13H16 (±0.2 kcal/mol)**

isomer,ΔH relative to the lowest isomer listed (kcal/mol)
CC/C=C/C=C/Cc1ccccc1,0.0
CC/C=C\C=C\Cc1ccccc1,1.0
CC/C=C/C=C\Cc1ccccc1,1.2
CC/C=C\C=C/Cc1ccccc1,2.6

**C11H14O (±0.2 kcal/mol)**

isomer,ΔH relative to the lowest isomer listed (kcal/mol)
C#C[C@@H]1CC[C@@H](C2CCC2)C1=O,0.0
C#C[C@@H]1CC[C@H](C2CCC2)C1=O,0.3

**C9H13NO4 (±0.2 kcal/mol)**

isomer,ΔH relative to the lowest isomer listed (kcal/mol)
CC(=O)C[C@@H]1C(=O)NC(=O)[C@H]1CCO,0.0
CC(=O)C[C@@H]1C(=O)NC(=O)[C@@H]1CCO,1.4

**C9H10S (±0.5 kcal/mol)**

isomer,ΔH relative to the lowest isomer listed (kcal/mol)
c1ccc(C[C@@H]2CS2)cc1,0.0
C=Cc1csc2c1CCC2,4.4
Sc1ccc(C2CC2)cc1,7.6
C=Cc1ccc(C(=C)C)s1,12.1
C=Cc1ccc(C2CC2)s1,23.0
C=C(c1cccs1)C1CC1,23.4